Relaxed molecules, computed positions (Å). Atoms in the order of the SMILES, hydrogens last

atom x y z
C1 1.976 -1.138 -0.760
C2 0.693 -1.306 -0.452
C3 -0.366 -0.293 -0.764
N4 -1.076 0.058 0.458
C5 -1.059 1.282 0.788
C6 -1.726 1.712 1.993
N7 -2.242 2.113 2.949
H8 2.322 -0.242 -1.257
H9 2.712 -1.894 -0.529
H10 0.359 -2.202 0.054
H11 -1.106 -0.733 -1.435
H12 0.075 0.580 -1.257
H13 -0.560 2.064 0.213

Bonds of each atom but hydrogen, with their lengths:
C1: C2 1.330, H8 1.081, H9 1.080
C2: C1 1.330, C3 1.498, H10 1.082
C3: C2 1.498, N4 1.456, H11 1.092, H12 1.095
N4: C3 1.456, C5 1.268
C5: N4 1.268, C6 1.443, H13 1.091
C6: C5 1.443, N7 1.158
N7: C6 1.158

Double bonds: C1=C2, N4=C5
Triple bond: C6#N7

N4=C5 E: C3 and C6 on opposite sides

SMILES: C=CC/N=C/C#N


atom x y z
C1 -0.380 -3.183 0.549
S2 -0.612 -1.550 -0.050
O3 -1.926 -1.122 0.288
O4 -0.172 -1.465 -1.406
O5 0.446 -0.830 0.878
C6 1.093 0.370 0.366
C7 0.195 1.559 0.407
C8 0.513 2.699 -0.524
C9 -0.700 1.846 -0.762
H10 -0.570 -3.187 1.617
H11 0.633 -3.502 0.324
H12 -1.107 -3.805 0.033
H13 1.951 0.484 1.024
H14 1.434 0.169 -0.649
H15 -0.179 1.817 1.388
H16 1.350 2.577 -1.195
H17 0.372 3.702 -0.152
H18 -0.671 1.150 -1.586
H19 -1.669 2.266 -0.549

Bonds of each atom but hydrogen, with their lengths:
C1: S2 1.755, H10 1.085, H11 1.086, H12 1.087
S2: C1 1.755, O3 1.423, O4 1.428, O5 1.581
O3: S2 1.423
O4: S2 1.428
O5: S2 1.581, C6 1.456
C6: O5 1.456, C7 1.491, H13 1.087, H14 1.089
C7: C6 1.491, C8 1.506, C9 1.500, H15 1.081
C8: C7 1.506, C9 1.502, H16 1.080, H17 1.079
C9: C7 1.500, C8 1.502, H18 1.079, H19 1.077

Double bonds: S2=O3, S2=O4

SMILES: CS(=O)(=O)OCC1CC1